## Computed bond dissociation enthalpy by substituent (isolated molecules, 298.15 K, ±0.02 eV)

| substituent | molecule | product | bond dissociation enthalpy (eV) |
| --- | --- | --- | --- |
| H | COC(=O)CC=O | COC(=O)[CH]C=O + [H] | 3.932 |
| benzyl | COC(=O)CC(=O)Cc1ccccc1 | COC(=O)[CH]C(=O)Cc1ccccc1 + [H] | 4.037 |
| mercapto | COC(=O)CC(=O)S | COC(=O)[CH]C(=O)S + [H] | 4.037 |
| hydroxymethyl | COC(=O)CC(=O)CO | COC(=O)[CH]C(=O)CO + [H] | 4.082 |
| acetoxy | COC(=O)CC(=O)OC(C)=O | COC(=O)[CH]C(=O)OC(C)=O + [H] | 4.086 |
| dimethylamino | COC(=O)CC(=O)N(C)C | COC(=O)[CH]C(=O)N(C)C + [H] | 4.105 |
| tert-butyl | COC(=O)CC(=O)C(C)(C)C | COC(=O)[CH]C(=O)C(C)(C)C + [H] | 4.141 |
| phenyl | COC(=O)CC(=O)c1ccccc1 | COC(=O)[CH]C(=O)c1ccccc1 + [H] | 4.147 |
| chloro | COC(=O)CC(=O)Cl | COC(=O)[CH]C(=O)Cl + [H] | 4.159 |
| isopropenyl | C=C(C)C(=O)CC(=O)OC | C=C(C)C(=O)[CH]C(=O)OC + [H] | 4.159 |

| substituent | molecule | product | bond dissociation enthalpy (eV) |
| --- | --- | --- | --- |
| aminomethyl | NCCSCN | N[CH]SCCN + [H] | 3.848 |
| mercapto | NCSCS | N[CH]SCS + [H] | 3.855 |
| nitro | NCSC[N+](=O)[O-] | N[CH]SC[N+](=O)[O-] + [H] | 3.861 |
| carbamoyl | NCSCC(N)=O | N[CH]SCC(N)=O + [H] | 3.865 |
| methyl | CCSCN | CCS[CH]N + [H] | 3.873 |
| cyclopropyl | NCSCC1CC1 | N[CH]SCC1CC1 + [H] | 3.876 |
| isopropyl | CC(C)CSCN | CC(C)CS[CH]N + [H] | 3.877 |
| ethynyl | C#CCSCN | C#CCS[CH]N + [H] | 3.878 |
| phenyl | NCSCc1ccccc1 | N[CH]SCc1ccccc1 + [H] | 3.884 |
| trifluoromethyl | NCSCC(F)(F)F | N[CH]SCC(F)(F)F + [H] | 3.886 |
| bromo | NCSCBr | N[CH]SCBr + [H] | 3.892 |
| methoxycarbonyl | COC(=O)CSCN | COC(=O)CS[CH]N + [H] | 3.894 |
| 4-methoxyphenyl | COc1ccc(CSCN)cc1 | COc1ccc(CS[CH]N)cc1 + [H] | 3.898 |
| H | CSCN | CS[CH]N + [H] | 3.904 |
| methylthio | CSCSCN | CSCS[CH]N + [H] | 3.909 |
| hydroxy | NCSCO | N[CH]SCO + [H] | 3.910 |
| amino | NCSCN | N[CH]SCN + [H] | 3.911 |
| methylsulfonyl | CS(=O)(=O)CSCN | CS(=O)(=O)CS[CH]N + [H] | 3.924 |
| hydroxymethyl | NCSCCO | N[CH]SCCO + [H] | 3.940 |
| acetoxy | CC(=O)OCSCN | CC(=O)OCS[CH]N + [H] | 3.964 |

| substituent | molecule | product | bond dissociation enthalpy (eV) |
| --- | --- | --- | --- |
| hydroxy | O=C(NO)Nc1ccco1 | O=C([N]O)Nc1ccco1 + [H] | 3.501 |
| 2-furyl | O=C(Nc1ccco1)Nc1ccco1 | O=C([N]c1ccco1)Nc1ccco1 + [H] | 3.598 |
| mercapto | O=C(NS)Nc1ccco1 | O=C([N]S)Nc1ccco1 + [H] | 3.638 |
| phenyl | O=C(Nc1ccccc1)Nc1ccco1 | O=C([N]c1ccccc1)Nc1ccco1 + [H] | 3.978 |
| methylsulfonyl | CS(=O)(=O)NC(=O)Nc1ccco1 | CS(=O)(=O)[N]C(=O)Nc1ccco1 + [H] | 4.302 |
| carboxymethyl | O=C(O)CNC(=O)Nc1ccco1 | O=C(O)C[N]C(=O)Nc1ccco1 + [H] | 4.423 |
| propargyl | C#CCNC(=O)Nc1ccco1 | C#CC[N]C(=O)Nc1ccco1 + [H] | 4.458 |
| H | NC(=O)Nc1ccco1 | [NH]C(=O)Nc1ccco1 + [H] | 4.603 |